Conformers, calculated (isolated molecules, atoms numbered as in the SMILES, hydrogens last, ±0.4 kJ/mol)

CCO[C@H]1CCC[C@H]([N+](=O)[O-])[C@H]2[C@@H](C)[C@@]21NC(C)=O:

conformer,shape,ΔE (kJ/mol)
1,C1-C2-O3-C4 174°; C2-O3-C4-C5 166°; C7-C8-N9-O10 130°; C13-C15-N16-C17 -77°; C15-N16-C17-C18 -162°,0.00
2,C1-C2-O3-C4 174°; C2-O3-C4-C5 166°; C7-C8-N9-O10 128°; C13-C15-N16-C17 -76°; C15-N16-C17-C18 -164°,0.11
3,C1-C2-O3-C4 -81°; C2-O3-C4-C5 167°; C7-C8-N9-O10 -50°; C13-C15-N16-C17 -76°; C15-N16-C17-C18 -162°,6.70
4,C1-C2-O3-C4 68°; C2-O3-C4-C5 138°; C7-C8-N9-O10 -56°; C13-C15-N16-C17 -74°; C15-N16-C17-C18 -162°,13.98

CCO[C@H]1CCC[C@@H]([N+](=O)[O-])[C@H]2[C@H](C)[C@@]21NC(C)=O:

conformer,shape,ΔE (kJ/mol)
1,C1-C2-O3-C4 174°; C2-O3-C4-C5 168°; C7-C8-N9-O10 -175°; C13-C15-N16-C17 -65°; C15-N16-C17-C18 -174°,0.00
2,C1-C2-O3-C4 175°; C2-O3-C4-C5 169°; C7-C8-N9-O10 3°; C13-C15-N16-C17 -63°; C15-N16-C17-C18 -177°,0.47
3,C1-C2-O3-C4 -77°; C2-O3-C4-C5 173°; C7-C8-N9-O10 1°; C13-C15-N16-C17 -61°; C15-N16-C17-C18 -177°,6.10
4,C1-C2-O3-C4 169°; C2-O3-C4-C5 163°; C7-C8-N9-O10 4°; C13-C15-N16-C17 -58°; C15-N16-C17-C18 -177°,10.37

CCO[C@H]1CCC[C@@]1(Cl)Cc1c[nH]c2c1SCC2:

conformer,shape,ΔE (kJ/mol)
1,C1-C2-O3-C4 -170°; C2-O3-C4-C5 82°; C7-C8-C10-C11 174°; C8-C10-C11-C12 76°,0.00
2,C1-C2-O3-C4 178°; C2-O3-C4-C5 81°; C7-C8-C10-C11 176°; C8-C10-C11-C12 -87°,5.56
3,C1-C2-O3-C4 82°; C2-O3-C4-C5 85°; C7-C8-C10-C11 165°; C8-C10-C11-C12 48°,5.74
4,C1-C2-O3-C4 -169°; C2-O3-C4-C5 164°; C7-C8-C10-C11 -57°; C8-C10-C11-C12 -89°,7.82
5,C1-C2-O3-C4 176°; C2-O3-C4-C5 72°; C7-C8-C10-C11 -57°; C8-C10-C11-C12 -87°,9.03

CCO[C@H]1CCC[C@]1(Cl)NCc1ccnc(N(C)C)c1:

conformer,shape,ΔE (kJ/mol)
1,C1-C2-O3-C4 175°; C2-O3-C4-C5 69°; C7-C8-N10-C11 63°; C8-N10-C11-C12 -80°; N10-C11-C12-C13 -46°,0.00
2,C1-C2-O3-C4 -80°; C2-O3-C4-C5 89°; C7-C8-N10-C11 63°; C8-N10-C11-C12 -81°; N10-C11-C12-C13 -46°,6.91
3,C1-C2-O3-C4 175°; C2-O3-C4-C5 143°; C7-C8-N10-C11 63°; C8-N10-C11-C12 -176°; N10-C11-C12-C13 -149°,7.60
4,C1-C2-O3-C4 -70°; C2-O3-C4-C5 103°; C7-C8-N10-C11 62°; C8-N10-C11-C12 176°; N10-C11-C12-C13 -87°,9.70

CCO[C@H]1CCC[C@H]1C:

conformer,shape,ΔE (kJ/mol)
1,C1-C2-O3-C4 -179°; C2-O3-C4-C5 83°,0.00
2,C1-C2-O3-C4 -179°; C2-O3-C4-C5 170°,2.60
3,C1-C2-O3-C4 176°; C2-O3-C4-C5 69°,4.17
4,C1-C2-O3-C4 177°; C2-O3-C4-C5 141°,4.69
5,C1-C2-O3-C4 -71°; C2-O3-C4-C5 113°,7.75

CCO[C@H]1CCC[C@H]1/C=N/C(=N\O)N(C(C)=O)c1cnsc1:

conformer,shape,ΔE (kJ/mol)
1,C1-C2-O3-C4 -176°; C2-O3-C4-C5 84°; C7-C8-C9-N10 -129°; C9-N10-C11-N12 -176°; C11-N12-O13-H37 -3°; hydrogen bond O13-H···N10 1.95 Å,0.00
2,C1-C2-O3-C4 174°; C2-O3-C4-C5 79°; C7-C8-C9-N10 -139°; C9-N10-C11-N12 174°; C11-N12-O13-H37 180°,13.37
3,C1-C2-O3-C4 66°; C2-O3-C4-C5 58°; C7-C8-C9-N10 6°; C9-N10-C11-N12 65°; C11-N12-O13-H37 177°,13.40
4,C1-C2-O3-C4 178°; C2-O3-C4-C5 104°; C7-C8-C9-N10 151°; C9-N10-C11-N12 74°; C11-N12-O13-H37 178°,24.76
5,C1-C2-O3-C4 -70°; C2-O3-C4-C5 110°; C7-C8-C9-N10 -14°; C9-N10-C11-N12 -62°; C11-N12-O13-H37 -174°,34.79